**Calculated conformers (gas phase, atoms numbered as in the SMILES, hydrogens last, machine-learned potential, ±0.4 kJ/mol)**

COC(Cc1ccccc1)(CP(C)C)OC

conformer: shape | energy above the lowest (kJ/mol)
1: C1-O2-C3-C4 -55°; O2-C3-C4-C5 -167°; C3-C4-C5-C6 105°; O2-C3-C11-P12 60°; C3-C11-P12-C13 -94° | 0.00
2: C1-O2-C3-C4 -58°; O2-C3-C4-C5 -167°; C3-C4-C5-C6 -73°; O2-C3-C11-P12 -34°; C3-C11-P12-C13 -173° | 9.98
3: C1-O2-C3-C4 -53°; O2-C3-C4-C5 -62°; C3-C4-C5-C6 -151°; O2-C3-C11-P12 -170°; C3-C11-P12-C13 -92° | 10.42
4: C1-O2-C3-C4 175°; O2-C3-C4-C5 -59°; C3-C4-C5-C6 69°; O2-C3-C11-P12 -63°; C3-C11-P12-C13 -176° | 17.95

COC(Cc1ccccc1)(CS(C)(=O)=O)OC

1: C1-O2-C3-C4 54°; O2-C3-C4-C5 171°; C3-C4-C5-C6 77°; O2-C3-C11-S12 -55°; C3-C11-S12-C13 78° | 0.00
2: C1-O2-C3-C4 -176°; O2-C3-C4-C5 -171°; C3-C4-C5-C6 113°; O2-C3-C11-S12 49°; C3-C11-S12-C13 160° | 5.48
3: C1-O2-C3-C4 -52°; O2-C3-C4-C5 -165°; C3-C4-C5-C6 107°; O2-C3-C11-S12 52°; C3-C11-S12-C13 151° | 10.04
4: C1-O2-C3-C4 180°; O2-C3-C4-C5 65°; C3-C4-C5-C6 112°; O2-C3-C11-S12 -173°; C3-C11-S12-C13 74° | 14.20
5: C1-O2-C3-C4 -71°; O2-C3-C4-C5 -61°; C3-C4-C5-C6 75°; O2-C3-C11-S12 -78°; C3-C11-S12-C13 44° | 16.85